**Conformers (calculated, gas phase, atoms numbered as in the SMILES, hydrogens last, ±0.1 kcal/mol)**

c1ccc(Oc2ncco2)nc1:

conformer	shape	ΔE (kcal/mol)
1	C3-C4-O5-C6 -179°; C4-O5-C6-N7 103°	0.00
2	C3-C4-O5-C6 39°; C4-O5-C6-N7 10°	1.11
3	C3-C4-O5-C6 179°; C4-O5-C6-N7 180°	4.83

c1ccc(S[C@H]2CC[C@H]3COCS[C@H]32)cc1:

conformer	shape	ΔE (kcal/mol)
1	C3-C4-S5-C6 -75°; C4-S5-C6-C7 179°; C8 on C9 axial; C6 on C14 equatorial	0.00
2	C3-C4-S5-C6 -111°; C4-S5-C6-C7 60°; C8 on C9 axial; C6 on C14 equatorial	1.89
3	C3-C4-S5-C6 -99°; C4-S5-C6-C7 9°; C8 on C9 axial; C6 on C14 equatorial	3.53
4	C3-C4-S5-C6 -171°; C4-S5-C6-C7 72°; C8 on C9 equatorial; C6 on C14 axial	3.66

c1ccc(S[C@H]2CC[C@H]3COCS[C@@H]32)cc1:

conformer	shape	ΔE (kcal/mol)
1	C3-C4-S5-C6 -85°; C4-S5-C6-C7 -65°	0.00
2	C3-C4-S5-C6 96°; C4-S5-C6-C7 -64°	0.00
3	C3-C4-S5-C6 -74°; C4-S5-C6-C7 -180°	1.05

c1ccc(S[C@H]2CC[C@@H]3COCS[C@H]32)cc1:

conformer	shape	ΔE (kcal/mol)
1	C3-C4-S5-C6 72°; C4-S5-C6-C7 66°; C8 on C9 equatorial; C6 on C14 equatorial	0.00
2	C3-C4-S5-C6 -87°; C4-S5-C6-C7 -48°; C8 on C9 equatorial; C6 on C14 equatorial	0.00
3	C3-C4-S5-C6 -58°; C4-S5-C6-C7 167°; C8 on C9 equatorial; C6 on C14 equatorial	0.02
4	C3-C4-S5-C6 -139°; C4-S5-C6-C7 57°	4.63
5	C3-C4-S5-C6 133°; C4-S5-C6-C7 169°	5.31

c1ccc(S[C@H]2CCCOCC2)nc1:

conformer	shape	ΔE (kcal/mol)
1	C3-C4-S5-C6 -179°; C4-S5-C6-C7 74°	0.00
2	C3-C4-S5-C6 -173°; C4-S5-C6-C7 72°	0.47
3	C3-C4-S5-C6 173°; C4-S5-C6-C7 165°	0.53
4	C3-C4-S5-C6 -177°; C4-S5-C6-C7 75°	0.85
5	C3-C4-S5-C6 171°; C4-S5-C6-C7 163°	1.67

c1ccc(SC2Cc3c[nH]cc3C2)cc1:

conformer	shape	ΔE (kcal/mol)
1	C3-C4-S5-C6 -113°; C4-S5-C6-C7 62°	0.00
2	C3-C4-S5-C6 -91°; C4-S5-C6-C7 -63°	0.06
3	C3-C4-S5-C6 172°; C4-S5-C6-C7 -71°	0.09
4	C3-C4-S5-C6 -146°; C4-S5-C6-C7 59°	0.10
5	C3-C4-S5-C6 -180°; C4-S5-C6-C7 -64°	0.65